## Electron affinities of radicals, computed (gas phase, 298.15 K, machine-learned potential, ±1.7 kJ/mol)

radical: anion | electron affinity (kJ/mol)
- C=CC([O])=O: C=CC(=O)[O-] | 332.3
- C=CC(=O)O[O]: C=CC(=O)O[O-] | 236.7